Bond strengths, computed (gas phase, 298.15 K, ±0.5 kcal/mol):

Cc1ccc2cc([N+](=O)[O-])oc2c1

bond: radicals formed | bond dissociation enthalpy (kcal/mol)
C-C: methyl radical ([CH3]) + O=[N+]([O-])c1cc2cc[c]cc2o1 | 104.2
C-H: [CH2]c1ccc2cc([N+](=O)[O-])oc2c1 + hydrogen atom ([H]) | 88.7
C-H: Cc1[c]cc2cc([N+](=O)[O-])oc2c1 + hydrogen atom ([H]) | 113.4
C-H: Cc1c[c]c2cc([N+](=O)[O-])oc2c1 + hydrogen atom ([H]) | 114.0
C-H: Cc1ccc2[c]c([N+](=O)[O-])oc2c1 + hydrogen atom ([H]) | 122.0
C-H: Cc1[c]c2oc([N+](=O)[O-])cc2cc1 + hydrogen atom ([H]) | 115.8
C-N: Cc1ccc2c[c]oc2c1 + O=[N+][O-] | 75.1

NC(O)C(O)COC(F)(F)F

C-N: amino radical ([NH2]) + O[CH]C(O)COC(F)(F)F | 89.6
C-O: N[CH]C(O)COC(F)(F)F + hydroxyl radical ([OH]) | 94.8
C-C: N[CH]O + O[CH]COC(F)(F)F | 86.5
C-O: NC(O)[CH]COC(F)(F)F + hydroxyl radical ([OH]) | 99.4
C-C: NC(O)[CH]O + [CH2]OC(F)(F)F | 87.1
C-O: [CH2]C(O)C(N)O + [O]C(F)(F)F | 99.8
C-O: NC(O)C(O)C[O] + F[C](F)F | 104.1
C-F: NC(O)C(O)CO[C](F)F + fluorine atom ([F]) | 128.2
N-H: [NH]C(O)C(O)COC(F)(F)F + hydrogen atom ([H]) | 103.2
C-H: N[C](O)C(O)COC(F)(F)F + hydrogen atom ([H]) | 94.9
O-H: NC([O])C(O)COC(F)(F)F + hydrogen atom ([H]) | 108.3
C-H: NC(O)[C](O)COC(F)(F)F + hydrogen atom ([H]) | 94.5
O-H: NC(O)C([O])COC(F)(F)F + hydrogen atom ([H]) | 108.8
C-H: NC(O)C(O)[CH]OC(F)(F)F + hydrogen atom ([H]) | 100.4